# Calculated enthalpies of isomers of C8H11BrO (gas phase, 298.15 K, ±0.009 eV)

isomer: enthalpy above the lowest of these (eV)
COC/C=C/C=C/C=C\Br: 0.000
COC/C=C/C=C/C=C/Br: 0.020
COC/C=C/C=C\C=C/Br: 0.057
COC/C=C/C=C\C=C\Br: 0.076